# Reaction enthalpies from bond strengths (computed, isolated molecules, 298.15 K, bond dissociation enthalpies in kcal/mol, ±0.5 kcal/mol)

CC(C)CC(C)CS + hydrogen bromide (Br) → CC(CS)CBr + propane (CCC)
Broken: C-C in CC(C)CC(C)CS 87.5, Br-H in hydrogen bromide (Br) 87.2
Formed: C-Br in CC(CS)CBr 72.7, C-H in propane (CCC) 98.4
ΔH = 174.7 - 171.1 = 3.6 kcal/mol

CC(CBr)CC(=O)O + chlorine (ClCl) → hydrogen chloride (Cl) + O=C(O)CC(CCl)CBr
Broken: H-C in CC(CBr)CC(=O)O 102.3, Cl-Cl in chlorine (ClCl) 57.8
Formed: H-Cl in hydrogen chloride (Cl) 103.0, C-Cl in O=C(O)CC(CCl)CBr 84.0
ΔH = 160.1 - 187.0 = -26.9 kcal/mol

CC(CBr)CC(N)=O + water (O) → NC(=O)CO + CCCBr
Broken: C-C in CC(CBr)CC(N)=O 83.2, O-H in water (O) 118.6
Formed: C-O in NC(=O)CO 92.2, C-H in CCCBr 95.6
ΔH = 201.8 - 187.8 = 14.0 kcal/mol

CC(CBr)CC1CC1 + ammonia (N) → CC(N)CBr + methylcyclopropane (CC1CC1)
Broken: C-C in CC(CBr)CC1CC1 82.7, N-H in ammonia (N) 107.2
Formed: C-N in CC(N)CBr 83.7, C-H in methylcyclopropane (CC1CC1) 98.5
ΔH = 189.9 - 182.2 = 7.7 kcal/mol

CC(CBr)CC=O + chlorine (ClCl) → CC(CCl)CBr + O=CCl
Broken: C-C in CC(CBr)CC=O 84.5, Cl-Cl in chlorine (ClCl) 57.8
Formed: C-Cl in CC(CCl)CBr 85.5, C-Cl in O=CCl 82.9
ΔH = 142.3 - 168.4 = -26.1 kcal/mol